Computed positions (Å), relaxed molecules. Atoms in the order of the SMILES, hydrogens last

atom	x (Å)	y (Å)	z (Å)
C1	-0.212	0.916	3.210
C2	0.283	-0.292	2.461
O3	0.792	-1.236	3.025
C4	0.106	-0.245	0.956
C5	0.783	-1.367	0.248
C6	0.867	-1.541	-1.081
C7	0.307	-0.667	-2.102
N8	-0.410	0.354	-1.823
C9	-0.908	1.127	-2.898
F10	-0.500	2.388	-2.766
F11	-2.240	1.120	-2.869
F12	-0.543	0.727	-4.126
H13	-1.212	1.190	2.878
H14	0.443	1.760	2.992
H15	-0.207	0.720	4.278
H16	-0.968	-0.248	0.744
H17	0.436	0.724	0.576
H18	1.248	-2.104	0.891
H19	1.404	-2.402	-1.455
H20	0.529	-0.929	-3.137

Bonds of each atom but hydrogen, with their lengths:
C1: C2 1.505, H13 1.089, H14 1.090, H15 1.086
C2: C1 1.505, O3 1.212, C4 1.516
O3: C2 1.212
C4: C2 1.516, C5 1.489, H16 1.095, H17 1.092
C5: C4 1.489, C6 1.343, H18 1.083
C6: C5 1.343, C7 1.456, H19 1.081
C7: C6 1.456, N8 1.278, H20 1.090
N8: C7 1.278, C9 1.415
C9: N8 1.415, F10 1.332, F11 1.332, F12 1.342
F10: C9 1.332
F11: C9 1.332
F12: C9 1.342

Double bonds: C2=O3, C5=C6, C7=N8

SMILES: CC(=O)C/C=C\C=N\C(F)(F)F

atom	x (Å)	y (Å)	z (Å)
C1	-1.814	1.245	1.283
C2	-1.526	1.826	0.116
C3	-2.546	2.206	-0.910
N4	-0.220	2.246	-0.212
C5	0.708	1.392	-0.416
C6	0.583	-0.065	-0.428
C7	1.652	-0.850	-0.593
S8	1.440	-2.606	-0.711
C9	2.373	-2.997	0.779
O10	0.021	-2.900	-0.422
H11	-1.040	1.021	2.003
H12	-2.837	1.021	1.544
H13	-2.501	3.278	-1.102
H14	-3.546	1.939	-0.578
H15	-2.341	1.699	-1.855
H16	1.697	1.791	-0.631
H17	-0.392	-0.523	-0.313
H18	2.661	-0.475	-0.728
H19	3.399	-2.651	0.667
H20	1.882	-2.518	1.623
H21	2.351	-4.078	0.885

Bonds of each atom but hydrogen, with their lengths:
C1: C2 1.335, H11 1.081, H12 1.079
C2: C1 1.335, C3 1.496, N4 1.411
C3: C2 1.496, H13 1.090, H14 1.087, H15 1.092
N4: C2 1.411, C5 1.278
C5: N4 1.278, C6 1.462, H16 1.088
C6: C5 1.462, C7 1.336, H17 1.083
C7: C6 1.336, S8 1.773, H18 1.085
S8: C7 1.773, C9 1.801, O10 1.478
C9: S8 1.801, H19 1.089, H20 1.088, H21 1.086
O10: S8 1.478

Double bonds: C1=C2, N4=C5, C6=C7, S8=O10

SMILES: C=C(C)/N=C\C=C\[S@@](C)=O